Reaction thermochemistry, computed (isolated molecules, 298.15 K, ±3 kJ/mol)

reaction	heat of reaction (kJ/mol)	ΔG (kJ/mol)
O=C(O)N1CCNCC1 + ClCl = O=C(O)N1CCNCC1Cl + Cl	-137	-134
NCC=CCP(=O)(O)O + Cl = NCCC(Cl)CP(=O)(O)O	-46	0
CCNc1ccccc1 + ClCl = CCNc1ccc(Cl)cc1 + Cl	-123	-121
O=CC(O)Cl + C = CC=O + OCCl	18	8
c1cc2nonc2cn1 + O[N+](=O)[O-] = O=[N+]([O-])c1cncc2nonc12 + O	-90	-85
C=CCCC(=O)Br + O = O=C(Br)CCCCO	-39	14
NCC1CCO1 + C = CC1CCO1 + CN	24	15